Computed geometry and vibrations (gas phase, Å, at the energy minimum)

COC(=O)O[C@H](Nc1ccco1)n1nnnc1C(F)(F)F, C9H8F3N5O4

29
C9H8F3N5O4
C -1.057 2.005 1.257
C 0.365 0.555 -1.771
F -1.615 -0.692 -1.646
N 1.382 1.021 -2.455
H -3.010 3.639 1.884
H -0.523 -4.736 -0.317
H -1.794 4.454 0.878
F -0.711 -0.415 -3.579
C -1.997 4.029 1.856
C 1.573 -3.967 -0.380
O -0.141 -2.916 0.595
C 0.965 -2.145 0.737
C 2.045 -2.722 0.156
C -0.940 0.170 -2.412
C 0.251 -4.024 -0.102
O -1.748 1.905 0.279
F -1.709 1.227 -2.622
N 1.966 0.924 -0.360
N 0.774 -0.958 1.449
O -1.057 2.981 2.142
H 3.037 -2.310 0.105
N 2.361 1.243 -1.544
H -1.845 4.764 2.636
H 2.143 -4.705 -0.915
O -0.125 1.105 1.634
H 1.652 -0.568 1.765
N 0.698 0.492 -0.469
H -0.948 -0.377 0.443
C 0.011 0.021 0.753

Frequencies (harmonic, cm-1): 22, 27, 31, 40, 41, 60, 74, 120, 131, 140, 156, 174, 188, 236, 256, 288, 313, 346, 375, 405, 426, 450, 526, 563, 606, 611, 626, 674, 691, 724, 740, 746, 762, 764, 787, 803, 816, 844, 878, 898, 954, 980, 1011, 1031, 1052, 1070, 1099, 1129, 1165, 1176, 1184, 1191, 1200, 1215, 1232, 1237, 1267, 1283, 1304, 1313, 1328, 1373, 1424, 1435, 1469, 1486, 1494, 1501, 1509, 1564, 1572, 1666, 1817, 3074, 3162, 3186, 3195, 3262, 3272, 3299, 3562
Zero-point energy: 515 kJ/mol
Entropy at 298.15 K (vibrations below 60 cm^-1 counted as 60): 593.0 J/(mol K)
Rotational constants (GHz): 0.410, 0.263, 0.215

COC(=O)O[C@H](c1ccc(F)c(C)c1)c1nnon1, C11H10FN3O4

29
C11H10FN3O4
H -3.200 3.190 2.668
O 0.175 1.762 0.684
C -0.404 -2.793 -1.208
N 2.940 0.719 0.741
H -3.584 2.173 1.251
C -0.464 -1.892 -2.252
O -1.582 2.504 1.690
C 0.042 -3.481 1.168
H -3.022 3.839 1.014
H -0.921 -3.981 1.260
H 0.516 1.847 -1.358
N 4.150 1.011 0.607
C 0.011 -2.454 0.076
O 4.276 1.831 -0.515
C -2.942 2.957 1.643
H -0.811 -2.220 -3.221
C 0.780 1.226 -0.504
C -1.100 2.145 0.509
N 3.047 2.020 -1.048
H 0.286 -3.013 2.118
O -1.686 2.162 -0.539
C 0.348 -0.196 -0.751
H -0.145 0.155 -2.809
C 2.250 1.341 -0.282
H 0.786 -4.250 0.960
F -0.774 -4.065 -1.435
C 0.391 -1.133 0.282
H 0.724 -0.829 1.265
C -0.087 -0.575 -2.014

Frequencies (harmonic, cm-1): 20, 32, 40, 59, 62, 83, 103, 126, 142, 161, 196, 199, 232, 276, 286, 293, 336, 360, 400, 448, 456, 543, 564, 590, 647, 665, 679, 698, 730, 755, 779, 803, 812, 827, 854, 916, 949, 961, 968, 982, 1017, 1024, 1048, 1068, 1080, 1142, 1150, 1170, 1191, 1232, 1235, 1281, 1289, 1312, 1325, 1330, 1347, 1382, 1423, 1459, 1472, 1486, 1491, 1500, 1501, 1510, 1548, 1602, 1648, 1666, 1810, 3048, 3071, 3111, 3115, 3140, 3156, 3189, 3189, 3190, 3218
Zero-point energy: 551 kJ/mol
Entropy at 298.15 K (vibrations below 60 cm^-1 counted as 60): 568.3 J/(mol K)
Rotational constants (GHz): 0.386, 0.299, 0.205

COC(=O)O[C@H](c1ccccc1)n1cc(S(C)(=O)=O)c(NN)n1, C13H16N4O5S

39
C13H16N4O5S
C -3.007 2.204 -1.995
O 0.738 0.426 -1.762
H -2.713 -1.570 -1.238
O -1.448 1.095 3.974
C 1.558 -0.188 -2.633
N 2.409 -3.079 2.153
H 2.984 -0.090 -4.812
H -5.123 1.867 -2.084
C -0.322 -0.373 -1.236
C -2.799 -0.512 -1.450
H -0.255 -1.366 -1.674
C -0.599 0.222 1.186
H -4.935 -0.554 -1.606
C -4.152 1.421 -1.925
C 0.932 -1.221 1.902
H 1.451 -2.080 3.631
H 2.042 0.898 4.119
C -4.047 0.060 -1.655
H 1.037 2.286 3.583
N 0.852 -1.405 0.594
O -0.055 -0.797 4.809
H -0.861 2.239 -1.849
H 3.202 -2.772 1.607
O 2.521 0.671 -2.936
S -0.233 0.338 3.946
C 0.037 -0.202 2.331
H 1.763 -3.506 1.494
H -3.086 3.261 -2.209
H 1.006 1.761 5.293
N 1.806 -1.923 2.699
C 3.475 0.160 -3.876
N -0.102 -0.515 0.180
C -1.754 1.634 -1.789
H 3.961 -0.724 -3.474
C -1.650 0.275 -1.514
H -1.367 0.962 1.044
C 1.110 1.439 4.259
H 4.191 0.960 -4.019
O 1.433 -1.299 -3.067

Frequencies (harmonic, cm-1): 11, 15, 25, 38, 45, 53, 61, 102, 117, 130, 144, 156, 164, 180, 216, 222, 234, 238, 268, 293, 298, 318, 346, 363, 367, 392, 408, 410, 496, 519, 569, 586, 590, 622, 631, 644, 660, 709, 720, 732, 760, 782, 796, 828, 863, 868, 877, 895, 945, 973, 981, 982, 986, 995, 1012, 1014, 1019, 1023, 1051, 1106, 1135, 1149, 1162, 1176, 1184, 1191, 1200, 1229, 1232, 1237, 1260, 1314, 1329, 1349, 1355, 1356, 1363, 1383, 1401, 1404, 1460, 1464, 1474, 1484, 1488, 1499, 1501, 1511, 1536, 1562, 1613, 1637, 1657, 1702, 1817, 3057, 3071, 3127, 3156, 3162, 3174, 3177, 3187, 3189, 3199, 3209, 3214, 3274, 3455, 3553, 3576
Zero-point energy: 792 kJ/mol
Entropy at 298.15 K (vibrations below 60 cm^-1 counted as 60): 659.7 J/(mol K)
Rotational constants (GHz): 0.278, 0.171, 0.124